Electron affinities of radicals (computed, gas phase, 298.15 K, machine-learned potential, ±0.03 eV):

radical: anion; electron affinity (eV)
Cc1ccc2nc(CC([O])C(C)(C)C)ccc2c1: Cc1ccc2nc(CC([O-])C(C)(C)C)ccc2c1; 2.460
Cc1ccc2ccccc2c1C([NH])=O: Cc1ccc2ccccc2c1C([NH-])=O; 3.197